Enthalpies of isomers (computed, gas phase, 298.15 K):

C11H10ClN (±2 kJ/mol)

isomer: ΔH relative to the lowest isomer listed (kJ/mol)
N#Cc1ccc([C@H]2CC[C@@H]2Cl)cc1: 0
Clc1ccc(C2C=CNC=C2)cc1: 3
Cl[C@@H]1C=C[C@H](c2ccncc2)C=C1: 19
Clc1ccc(N2C=CC=CC2)cc1: 27

C12H20OS (±1 kJ/mol)

CC(=O)[C@H]1CC[C@@H]2CCCC[C@H]2CS1: 0
CC(=O)[C@H]1CC[C@H]2CCCC[C@H]2CS1: 5
CC(=O)[C@H]1CC[C@H]2CCCC[C@@H]2CS1: 7
CC(=O)[C@H]1CC[C@@H]2CCCC[C@@H]2CS1: 8

C7H6O (±1.5 kJ/mol)

C#Cc1cocc1C: 0
C#CC=C=CC(C)=O: 103

C11H14O5 (±3 kJ/mol)

O=C(O)CC[C@H](O)[C@@H](O)Oc1ccccc1: 0
COc1ccc(C[C@H](O)[C@@H](O)C(=O)O)cc1: 38